Calculated positions (nm), relaxed positions (nm), forces (kJ/mol/nm, ±9) and work on the way back, half of force times distance (kJ/mol), distorted molecules. Atoms in the order of the SMILES, hydrogens last

Fc1ccc([C@H]2C[C@@H]2/C=C/C(F)(F)F)cc1:

atom x y z x0 y0 z0 Fx Fy Fz work
F1 0.0475 0.5384 0.0498 0.0510 0.5393 0.0465 26 253 -98 0.3
C2 0.0241 0.4113 0.0166 0.0277 0.4111 0.0141 1244 96 -3246 6.3
C3 -0.0203 0.3263 0.1090 -0.0201 0.3254 0.1117 -1221 -2317 1803 3.4
C4 -0.0460 0.1906 0.0772 -0.0437 0.1929 0.0774 883 1259 -949 2.4
C5 -0.0202 0.1462 -0.0537 -0.0202 0.1466 -0.0522 -806 -1174 2017 1.3
C6 -0.0479 0.0045 -0.0855 -0.0488 0.0045 -0.0866 -1361 -299 -285 0.8
C7 0.0430 -0.0681 -0.1760 0.0413 -0.0724 -0.1775 -782 -1716 -1450 5.4
C8 0.0421 -0.1066 -0.0337 0.0398 -0.1046 -0.0298 -149 292 1304 3.0
C9 -0.0201 -0.2298 0.0140 -0.0215 -0.2299 0.0150 -424 -1280 596 0.7
C10 0.0228 -0.3054 0.1181 0.0230 -0.3022 0.1176 436 2669 -1475 4.7
C11 -0.0407 -0.4273 0.1606 -0.0408 -0.4296 0.1603 -1373 -1384 141 1.6
F12 -0.1500 -0.4637 0.0875 -0.1457 -0.4634 0.0847 793 320 -69 1.8
F13 0.0465 -0.5275 0.1559 0.0461 -0.5317 0.1555 270 -597 -173 1.2
F14 -0.0858 -0.4240 0.2857 -0.0841 -0.4227 0.2871 40 337 653 0.7
C15 0.0272 0.2314 -0.1481 0.0279 0.2361 -0.1475 810 2325 -844 5.5
C16 0.0535 0.3660 -0.1171 0.0523 0.3693 -0.1151 -671 708 1328 2.9
H17 -0.0395 0.3588 0.2098 -0.0377 0.3624 0.2116 46 224 120 0.6
H18 -0.0755 0.1215 0.1535 -0.0807 0.1242 0.1523 -237 -154 174 0.3
H19 -0.1568 -0.0229 -0.0912 -0.1540 -0.0212 -0.0920 1184 284 -7 1.9
H20 0.1315 -0.0240 -0.2158 0.1296 -0.0228 -0.2151 320 388 -116 -0.1
H21 -0.0031 -0.1451 -0.2404 -0.0029 -0.1446 -0.2445 365 677 173 -0.1
H22 0.1225 -0.0694 0.0268 0.1250 -0.0704 0.0272 388 -11 161 0.5
H23 -0.1111 -0.2661 -0.0353 -0.1083 -0.2645 -0.0401 328 296 -107 1.0
H24 0.1109 -0.2711 0.1711 0.1093 -0.2730 0.1760 -61 -402 206 0.9
H25 0.0455 0.1997 -0.2493 0.0459 0.2018 -0.2485 2 -220 -97 -0.3
H26 0.0864 0.4415 -0.1897 0.0893 0.4397 -0.1883 -46 -576 242 0.6

Sum of the work: 47.3 kJ/mol. Energy above the relaxed shape: 47.4 kJ/mol

CC#C/C(CC#N)=N\O:

atom x y z x0 y0 z0 Fx Fy Fz work
C1 0.2104 -0.1810 0.1084 0.2104 -0.1810 0.1084 21 -24 -35 0.0
C2 0.1051 -0.0883 0.0697 0.1051 -0.0883 0.0697 18 1 0 0.0
C3 0.0166 -0.0121 0.0387 0.0166 -0.0121 0.0387 -38 -603 987 0.0
C4 -0.0842 0.0776 -0.0062 -0.0842 0.0776 -0.0062 1288 -1895 1733 0.0
C5 -0.0400 0.1296 -0.1326 -0.0660 0.1487 -0.1378 -6705 4712 -1162 135.2
C6 -0.0510 0.0549 -0.2493 -0.0510 0.0549 -0.2493 1182 -1787 -920 0.0
N7 -0.0390 -0.0191 -0.3372 -0.0390 -0.0191 -0.3372 -361 -41 -484 0.0
N8 -0.1922 0.1056 0.0572 -0.1922 0.1056 0.0572 -90 417 -558 0.0
O9 -0.1997 0.0383 0.1782 -0.1997 0.0383 0.1782 110 13 -157 0.0
H10 0.1792 -0.2408 0.1937 0.1792 -0.2408 0.1937 -1 -1 8 0.0
H11 0.2339 -0.2479 0.0258 0.2339 -0.2479 0.0258 10 3 8 0.0
H12 0.3009 -0.1269 0.1353 0.3009 -0.1269 0.1353 5 1 -1 0.0
H13 -0.1524 0.2124 -0.1553 -0.1524 0.2124 -0.1553 2540 -1758 434 0.0
H14 0.0233 0.2112 -0.1339 0.0233 0.2112 -0.1339 2002 950 184 0.0
H15 -0.2846 0.0673 0.2126 -0.2846 0.0673 0.2126 18 15 -38 0.0

Sum of the work: 135.2 kJ/mol. Energy above the relaxed shape: 178.1 kJ/mol

CC(=O)OCc1cccc(OS(=O)(=O)O)c1:

atom x y z x0 y0 z0 Fx Fy Fz work
C1 0.0715 -0.1715 -0.2874 0.0745 -0.1668 -0.2906 -73 2330 -2082 8.7
C2 0.0480 -0.1924 -0.1444 0.0469 -0.1934 -0.1459 -468 -923 -2360 2.5
O3 0.1265 -0.2006 -0.0601 0.1297 -0.2040 -0.0592 5097 608 3629 8.8
O4 -0.0722 -0.2176 -0.1161 -0.0861 -0.2003 -0.1220 -6308 1743 -1644 63.8
C5 -0.1274 -0.2021 0.0145 -0.1219 -0.2100 0.0161 5097 -3274 2554 29.0
C6 -0.0855 -0.0790 0.1061 -0.0944 -0.0818 0.0903 -4111 820 -18528 163.5
C7 -0.0736 -0.0741 0.2236 -0.0739 -0.0830 0.2279 1825 -596 16557 38.0
C8 -0.0419 0.0522 0.3046 -0.0458 0.0349 0.2961 -747 -5968 -1081 57.7
C9 -0.0283 0.1564 0.2230 -0.0340 0.1549 0.2269 1529 4705 5123 2.1
C10 -0.0450 0.1595 0.0923 -0.0546 0.1535 0.0900 -3619 -2568 -6904 33.0
O11 -0.0477 0.2841 0.0174 -0.0420 0.2758 0.0218 590 -1580 1371 11.3
S12 0.0750 0.2926 -0.0801 0.0788 0.2911 -0.0791 -1008 -5793 -3886 0.5
O13 0.0645 0.1691 -0.1912 0.0724 0.1892 -0.1778 462 5522 4341 86.4
O14 0.0831 0.4292 -0.0998 0.0821 0.4277 -0.1116 168 1964 -1764 8.9
O15 0.1966 0.2613 0.0067 0.2024 0.2608 0.0133 2101 -2390 1195 10.6
C16 -0.0953 0.0433 0.0157 -0.0877 0.0385 0.0208 3175 1327 4385 20.1
H17 0.1776 -0.2056 -0.3063 0.1762 -0.1963 -0.3138 -1215 788 -207 5.3
H18 0.0559 -0.0462 -0.2954 0.0638 -0.0597 -0.3077 755 -3268 -220 26.4
H19 -0.0050 -0.2207 -0.3602 0.0034 -0.2191 -0.3539 1343 838 1529 11.1
H20 -0.2238 -0.2440 0.0055 -0.2282 -0.2330 0.0151 -1274 513 249 6.8
H21 -0.0586 -0.2872 0.0533 -0.0675 -0.2920 0.0627 -1630 864 1021 10.0
H22 -0.0828 -0.1748 0.2859 -0.0779 -0.1767 0.2819 286 2089 -1178 1.1
H23 -0.0240 0.0246 0.4120 -0.0297 0.0330 0.4028 -174 1458 -1163 12.0
H24 -0.0037 0.2538 0.2762 -0.0084 0.2473 0.2765 -167 -942 -989 3.3
H25 0.2318 0.1655 0.0114 0.2252 0.1672 0.0049 -1249 1960 -503 7.4
H26 -0.0965 0.0469 -0.0935 -0.1033 0.0424 -0.0858 -385 -229 552 3.9

Sum of the work: 632.0 kJ/mol. Energy above the relaxed shape: 656.3 kJ/mol

Br/C=C/[C@H]1C[C@@H]1C1CCC1:

atom x y z x0 y0 z0 Fx Fy Fz work
Br1 -0.0045 0.5315 -0.0638 -0.0046 0.5335 -0.0642 81 1359 -684 1.5
C2 -0.0295 0.3750 0.0250 -0.0278 0.3694 0.0257 1911 -2081 -602 7.2
C3 0.0557 0.2715 0.0075 0.0562 0.2676 0.0109 -1260 -597 1501 3.4
C4 0.0431 0.1371 0.0763 0.0392 0.1365 0.0774 -2943 713 -1362 4.8
C5 -0.0940 0.0925 0.1299 -0.0938 0.0910 0.1303 750 -660 177 0.6
C6 -0.0376 0.0252 0.0055 -0.0365 0.0258 0.0076 312 656 1241 1.7
C7 0.0127 -0.1151 0.0123 0.0144 -0.1145 0.0133 1429 829 84 1.5
C8 -0.0776 -0.2290 -0.0224 -0.0810 -0.2302 -0.0246 -1874 59 -1532 4.8
C9 0.0370 -0.3011 -0.0918 0.0388 -0.3011 -0.0914 738 530 484 0.8
C10 0.1119 -0.1618 -0.1038 0.1100 -0.1642 -0.0977 -924 -1922 3384 13.5
H11 -0.1133 0.3705 0.0860 -0.1149 0.3678 0.0893 -1218 -42 961 2.6
H12 0.1399 0.2784 -0.0550 0.1423 0.2793 -0.0539 857 423 -789 0.8
H13 0.1249 0.1018 0.1300 0.1260 0.1030 0.1329 1327 -356 757 1.6
H14 -0.0918 0.0311 0.2215 -0.0936 0.0335 0.2218 -60 445 -527 0.5
H15 -0.1817 0.1556 0.1200 -0.1792 0.1559 0.1178 283 10 -37 0.4
H16 -0.0858 0.0541 -0.0852 -0.0827 0.0542 -0.0863 -133 142 -545 0.1
H17 0.0598 -0.1315 0.1113 0.0586 -0.1337 0.1115 -98 19 -443 0.0
H18 -0.1337 -0.2774 0.0557 -0.1336 -0.2816 0.0555 -62 -269 329 0.5
H19 -0.1535 -0.1948 -0.0999 -0.1533 -0.1967 -0.0991 766 -317 779 0.7
H20 0.0859 -0.3685 -0.0224 0.0888 -0.3683 -0.0217 303 34 130 0.5
H21 0.0183 -0.3562 -0.1807 0.0213 -0.3537 -0.1849 -270 -301 -786 0.9
H22 0.2160 -0.1604 -0.0772 0.2171 -0.1604 -0.0787 397 115 -279 0.4
H23 0.0865 -0.1140 -0.1904 0.0885 -0.1131 -0.1917 -314 1213 -2241 1.7

Sum of the work: 50.5 kJ/mol. Energy above the relaxed shape: 49.6 kJ/mol

CO[C@H](Cl)CCc1ccncc1:

atom x y z x0 y0 z0 Fx Fy Fz work
C1 0.1265 0.1512 -0.2459 0.1219 0.1477 -0.2407 -732 -3609 3098 16.1
O2 0.1470 0.1394 -0.0960 0.1472 0.1422 -0.1010 931 278 -2768 7.4
C3 0.0384 0.1701 -0.0213 0.0372 0.1719 -0.0242 -383 1016 -2584 4.9
Cl4 -0.0028 0.3464 -0.0311 -0.0050 0.3489 -0.0345 -71 572 -144 1.0
C5 0.0692 0.1398 0.1128 0.0659 0.1375 0.1200 -4118 -2629 4119 24.6
C6 0.0928 -0.0131 0.1375 0.0982 -0.0112 0.1380 3992 1665 1450 12.7
C7 -0.0094 -0.0992 0.0928 -0.0122 -0.0997 0.0874 -2458 -2741 -3936 14.8
C8 -0.0007 -0.1701 -0.0386 -0.0005 -0.1702 -0.0321 -1888 517 3434 10.9
C9 -0.1103 -0.2510 -0.0796 -0.1074 -0.2469 -0.0769 2015 2106 1225 8.9
N10 -0.2240 -0.2604 -0.0119 -0.2236 -0.2576 -0.0121 641 -701 -813 -0.8
C11 -0.2242 -0.1967 0.1025 -0.2342 -0.1900 0.1027 -4003 30 1084 20.2
C12 -0.1325 -0.1135 0.1567 -0.1331 -0.1110 0.1557 2544 136 -442 -0.4
H13 0.0958 0.2430 -0.2731 0.0981 0.2495 -0.2714 -387 3334 -646 9.8
H14 0.2153 0.1148 -0.2916 0.2127 0.1148 -0.2900 576 -24 -204 -0.9
H15 0.0406 0.0857 -0.2682 0.0392 0.0813 -0.2671 435 -106 -68 -0.1
H16 -0.0498 0.1248 -0.0613 -0.0522 0.1218 -0.0619 -645 -468 -44 1.5
H17 -0.0225 0.1684 0.1814 -0.0212 0.1650 0.1792 1512 -384 -1345 3.1
H18 0.1466 0.1930 0.1506 0.1499 0.1983 0.1536 2454 1549 806 9.4
H19 0.1113 -0.0257 0.2512 0.1144 -0.0302 0.2441 -177 158 -1728 5.5
H20 0.1900 -0.0363 0.0816 0.1907 -0.0346 0.0856 -1119 111 960 1.6
H21 0.0911 -0.1636 -0.0891 0.0911 -0.1655 -0.0896 867 -49 -864 0.3
H22 -0.0967 -0.2991 -0.1703 -0.0995 -0.3025 -0.1694 -281 -1090 -1557 1.5
H23 -0.3247 -0.2024 0.1509 -0.3286 -0.1998 0.1549 933 -49 -4 -1.9
H24 -0.1419 -0.0659 0.2501 -0.1487 -0.0593 0.2495 -637 380 968 3.1

Sum of the work: 153.4 kJ/mol. Energy above the relaxed shape: 153.9 kJ/mol